Calculated heats of reaction (gas phase, 298.15 K, ±0.4 to 1 kcal/mol):

| reaction | heat of reaction (kcal/mol) | ΔG (kcal/mol) |
| --- | --- | --- |
| CS(=O)(=O)C1CCC(S)C1 + ClCl (chlorine) -> CS(=O)(=O)C1CCC(S)C1Cl + Cl (hydrogen chloride) | -30.0 | -29.9 |
| CS(=O)(=O)C1CCC(S)C1 + ClCl (chlorine) -> CS(=O)(=O)C1CC(S)C(Cl)C1 + Cl (hydrogen chloride) | -31.0 | -30.7 |
| CC(=O)Nc1cccc(S(=O)(=O)NCC#N)c1 + O (water) -> CC(=O)Nc1cccc(S(=O)(=O)NCC(N)=O)c1 | -22.0 | -10.2 |
| CC(=O)Nc1cccc(S(=O)(=O)NCC#N)c1 + ClCl (chlorine) -> CC(=O)Nc1cc(Cl)cc(S(=O)(=O)NCC#N)c1 + Cl (hydrogen chloride) | -28.2 | -27.6 |
| CC(=O)Nc1cccc(S(=O)(=O)NCC#N)c1 + O (water) -> CC(=O)O (acetic acid) + N#CCNS(=O)(=O)c1cccc(N)c1 | 1.0 | -0.7 |
| CC(=O)Nc1cccc(S(=O)(=O)NCC#N)c1 + O[N+](=O)[O-] (nitric acid) -> CC(=O)Nc1cc(S(=O)(=O)NCC#N)ccc1[N+](=O)[O-] + O (water) | -26.2 | -24.8 |
| COC(O)(Cc1cccs1)OC + C (methane) -> CCc1cccs1 (2-ethylthiophene) + COC(O)OC | 8.1 | 5.2 |
| COC(O)(Cc1cccs1)OC + O[N+](=O)[O-] (nitric acid) -> COC(O)(Cc1cc([N+](=O)[O-])cs1)OC + O (water) | -28.9 | -27.4 |
| COC(O)(Cc1cccs1)OC + ClCl (chlorine) -> COC(O)(OC)C(Cl)c1cccs1 + Cl (hydrogen chloride) | -25.5 | -24.3 |
| COC(O)(Cc1cccs1)OC + C (methane) -> COC(C)(O)OC + Cc1cccs1 (2-methylthiophene) | 2.8 | 0.1 |
| Nc1cccc(CC=O)c1 + CN (methylamine) -> CN=CCc1cccc(N)c1 + O (water) | -5.0 | -3.3 |
| Nc1cccc(CC=O)c1 + ClCl (chlorine) -> Nc1ccc(Cl)c(CC=O)c1 + Cl (hydrogen chloride) | -29.4 | -28.6 |
| Nc1cccc(CC=O)c1 + O[N+](=O)[O-] (nitric acid) -> Nc1cccc(CC=O)c1[N+](=O)[O-] + O (water) | -29.4 | -26.8 |
| Nc1cccc(CC=O)c1 + ClCl (chlorine) -> Nc1cccc(C(Cl)C=O)c1 + Cl (hydrogen chloride) | -27.4 | -26.6 |
| OCCC=NCB(O)O -> C=CC=NCB(O)O + O (water) | 7.2 | -4.1 |
| OCCC=NCB(O)O + ClCl (chlorine) -> OCCC=NC(Cl)B(O)O + Cl (hydrogen chloride) | -27.1 | -26.6 |
| OCCC=NCB(O)O + [H][H] (hydrogen) -> OCCCNCB(O)O | -16.9 | -8.5 |
| OCCC=NCB(O)O -> O=CCC=NCB(O)O + [H][H] (hydrogen) | 18.7 | 10.2 |
| Cc1ccc(CS(N)(=O)=O)cc1 + ClCl (chlorine) -> Cc1ccc(CS(N)(=O)=O)cc1Cl + Cl (hydrogen chloride) | -30.0 | -28.7 |
| Cc1ccc(CS(N)(=O)=O)cc1 + ClCl (chlorine) -> Cc1ccc(C(Cl)S(N)(=O)=O)cc1 + Cl (hydrogen chloride) | -24.4 | -23.4 |
| Cc1ccc(CS(N)(=O)=O)cc1 + ClCl (chlorine) -> NS(=O)(=O)Cc1ccc(CCl)cc1 + Cl (hydrogen chloride) | -27.0 | -25.8 |
| Cc1ccc(CS(N)(=O)=O)cc1 + ClCl (chlorine) -> Cc1ccc(CS(N)(=O)=O)c(Cl)c1 + Cl (hydrogen chloride) | -29.5 | -28.5 |
| O=[N+]([O-])c1cccc([N+](=O)[O-])n1 + ClCl (chlorine) -> O=[N+]([O-])c1ccc(Cl)c([N+](=O)[O-])n1 + Cl (hydrogen chloride) | -22.3 | -22.5 |
| O=[N+]([O-])c1cccc([N+](=O)[O-])n1 + O[N+](=O)[O-] (nitric acid) -> O=[N+]([O-])c1ccc([N+](=O)[O-])c([N+](=O)[O-])n1 + O (water) | -16.4 | -15.4 |
| O=[N+]([O-])c1cccc([N+](=O)[O-])n1 + O[N+](=O)[O-] (nitric acid) -> O=[N+]([O-])c1cc([N+](=O)[O-])nc([N+](=O)[O-])c1 + O (water) | -22.4 | -21.0 |
| O=[N+]([O-])c1cccc([N+](=O)[O-])n1 + ClCl (chlorine) -> O=[N+]([O-])c1cc(Cl)cc([N+](=O)[O-])n1 + Cl (hydrogen chloride) | -26.7 | -26.2 |
| Brc1ccc2c(Br)c[nH]c2c1 + Cl (hydrogen chloride) -> Clc1c[nH]c2cc(Br)ccc12 + Br (hydrogen bromide) | 1.7 | 1.7 |
| Brc1ccc2c(Br)c[nH]c2c1 + O[N+](=O)[O-] (nitric acid) -> O=[N+]([O-])c1cc2c(Br)c[nH]c2cc1Br + O (water) | -23.5 | -22.0 |
| Brc1ccc2c(Br)c[nH]c2c1 + O[N+](=O)[O-] (nitric acid) -> O=[N+]([O-])c1[nH]c2cc(Br)ccc2c1Br + O (water) | -26.2 | -24.7 |
| Brc1ccc2c(Br)c[nH]c2c1 + Cl (hydrogen chloride) -> Clc1ccc2c(Br)c[nH]c2c1 + Br (hydrogen bromide) | 1.1 | 1.1 |
| CNCC#N + ClCl (chlorine) -> N#CCNCCl + Cl (hydrogen chloride) | -31.9 | -31.4 |
| CNCC#N + C (methane) -> CC#N (acetonitrile) + CNC (dimethylamine) | 2.1 | 1.1 |
| CNCC#N + O (water) -> CNCC(N)=O | -20.0 | -8.7 |
| CNCC#N + ClCl (chlorine) -> CNC(Cl)C#N + Cl (hydrogen chloride) | -28.4 | -27.9 |
| C#CCOC(=O)C(N)SC + C (methane) -> C#CCOC=O + CSC(C)N | 7.8 | 5.3 |
| C#CCOC(=O)C(N)SC + ClCl (chlorine) -> C#CCOC(=O)C(N)(Cl)SC + Cl (hydrogen chloride) | -28.0 | -27.2 |
| C#CCOC(=O)C(N)SC + O (water) -> C#CCO (hydroxymethylacetylene) + CSC(N)C(=O)O | 3.3 | 1.8 |
| C#CCOC(=O)C(N)SC + OO (hydrogen peroxide) -> C#CCOC(=O)C(N)S(C)=O + O (water) | -52.5 | -50.7 |
| CP(C)N1CCCC1 + ClCl (chlorine) -> CP(C)N1CCC(Cl)C1 + Cl (hydrogen chloride) | -31.6 | -30.3 |
| FC1CCC(C2CC2)CC1 + [H][H] (hydrogen) -> CC(C)C1CCC(F)CC1 | -35.6 | -27.6 |
| FC1CCC(C2CC2)CC1 + [H][H] (hydrogen) -> CCCC1CCC(F)CC1 | -35.3 | -27.7 |
| FC1CCC(C2CC2)CC1 + ClCl (chlorine) -> FC1CCC(C2(Cl)CC2)CC1 + Cl (hydrogen chloride) | -30.1 | -29.2 |
| FC1CCC(C2CC2)CC1 + ClCl (chlorine) -> FC1CCC(C2CC2)CC1Cl + Cl (hydrogen chloride) | -29.8 | -29.1 |